Computed bonds broken and formed (isolated molecules, 298.15 K, bond dissociation enthalpies in kcal/mol, ±0.5 kcal/mol):

C#CCc1ccnc(O)c1 + CCl (chloromethane) -> C (methane) + C#CCc1cc(O)nc(Cl)c1: ΔH -6.2 kcal/mol
  broken: H-C in C#CCc1ccnc(O)c1 108.7, C-Cl in CCl (chloromethane) 83.6
  formed: H-C in C (methane) 104.7, C-Cl in C#CCc1cc(O)nc(Cl)c1 93.8

C#Cc1ccnc(O)c1 + C (methane) -> CC#Cc1ccnc(O)c1 + [H][H] (hydrogen): ΔH 7.4 kcal/mol
  broken: C-H in C#Cc1ccnc(O)c1 133.8, C-H in C (methane) 104.7
  formed: C-C in CC#Cc1ccnc(O)c1 127.0, H-H in [H][H] (hydrogen) 104.1

CC(=O)Oc1ccnc(O)c1 + [H][H] (hydrogen) -> CC(=O)Oc1ccncc1 + O (water): ΔH -6.9 kcal/mol
  broken: C-O in CC(=O)Oc1ccnc(O)c1 115.2, H-H in [H][H] (hydrogen) 104.1
  formed: C-H in CC(=O)Oc1ccncc1 107.6, O-H in O (water) 118.6

CCc1ccnc(O)c1 + C (methane) -> Cc1ccnc(O)c1 + CC (ethane): ΔH 2.6 kcal/mol
  broken: C-C in CCc1ccnc(O)c1 102.8, C-H in C (methane) 104.7
  formed: C-C in Cc1ccnc(O)c1 103.9, C-H in CC (ethane) 101.0

COc1ccnc(O)c1 + Cl (hydrogen chloride) -> COc1ccnc(Cl)c1 + O (water): ΔH 6.8 kcal/mol
  broken: C-O in COc1ccnc(O)c1 115.2, Cl-H in Cl (hydrogen chloride) 103.0
  formed: C-Cl in COc1ccnc(Cl)c1 92.8, O-H in O (water) 118.6